Calculated positions (nm), relaxed molecules. Atoms in the order of the SMILES, hydrogens last

Positions:
N1 -0.5280 0.1460 0.0188
C2 -0.4301 0.1029 -0.0255
C3 -0.3102 0.0493 -0.0814
C4 -0.1970 0.0403 -0.0109
C5 -0.0761 -0.0174 -0.0749
O6 -0.0709 -0.0570 -0.1885
O7 0.0262 -0.0197 0.0112
C8 0.1490 -0.0739 -0.0419
C9 0.2497 -0.0705 0.0698
N10 0.2780 0.0674 0.1074
H11 -0.3128 0.0150 -0.1840
H12 -0.1902 0.0731 0.0918
H13 0.1303 -0.1752 -0.0769
H14 0.1809 -0.0121 -0.1256
H15 0.2132 -0.1327 0.1522
H16 0.3417 -0.1159 0.0326
H17 0.1956 0.1095 0.1482
H18 0.3506 0.0708 0.1776

Bonds of each atom but hydrogen, with their lengths:
N1: C2 0.1158
C2: N1 0.1158, C3 0.1427
C3: C2 0.1427, C4 0.1337, H11 0.1082
C4: C3 0.1337, C5 0.1485, H12 0.1080
C5: C4 0.1485, O6 0.1204, O7 0.1337
O6: C5 0.1204
O7: C5 0.1337, C8 0.1444
C8: O7 0.1444, C9 0.1504, H13 0.1088, H14 0.1088
C9: C8 0.1504, N10 0.1457, H15 0.1095, H16 0.1091
N10: C9 0.1457, H17 0.1011, H18 0.1010

Double bonds: C3=C4, C5=O6
Triple bond: N1#C2

SMILES: N#C/C=C/C(=O)OCCN


Positions:
C1 -0.0921 -0.2109 0.1228
O2 0.0426 -0.2080 0.0780
C3 0.1258 -0.1472 0.1678
C4 0.2192 -0.0561 0.1375
N5 0.2472 0.0099 0.0178
C6 0.3890 0.0168 -0.0129
C7 0.1642 -0.0169 -0.0983
C8 0.0222 0.0314 -0.0831
C9 -0.0786 -0.0256 -0.1605
C10 -0.2098 0.0189 -0.1510
C11 -0.2445 0.1214 -0.0629
C12 -0.3862 0.1709 -0.0539
C13 -0.1436 0.1776 0.0149
C14 -0.0117 0.1337 0.0049
H15 -0.1483 -0.2695 0.0508
H16 -0.1331 -0.1099 0.1278
H17 -0.0986 -0.2579 0.2213
H18 0.1141 -0.1782 0.2712
H19 0.2824 -0.0250 0.2197
H20 0.4292 -0.0789 -0.0483
H21 0.4059 0.0921 -0.0898
H22 0.4439 0.0458 0.0764
H23 0.1633 -0.1232 -0.1248
H24 0.2102 0.0368 -0.1815
H25 -0.0543 -0.1070 -0.2278
H26 -0.2865 -0.0274 -0.2118
H27 -0.4572 0.0900 -0.0708
H28 -0.4065 0.2142 0.0439
H29 -0.4054 0.2478 -0.1288
H30 -0.1681 0.2567 0.0847
H31 0.0653 0.1777 0.0666

Bonds of each atom but hydrogen, with their lengths:
C1: O2 0.1420, H15 0.1085, H16 0.1091, H17 0.1093
O2: C1 0.1420, C3 0.1367
C3: O2 0.1367, C4 0.1339, H18 0.1086
C4: C3 0.1339, N5 0.1395, H19 0.1083
N5: C4 0.1395, C6 0.1452, C7 0.1452
C6: N5 0.1452, H20 0.1097, H21 0.1089, H22 0.1088
C7: N5 0.1452, C8 0.1508, H23 0.1096, H24 0.1092
C8: C7 0.1508, C9 0.1393, C14 0.1391
C9: C8 0.1393, C10 0.1389, H25 0.1084
C10: C9 0.1389, C11 0.1395, H26 0.1083
C11: C10 0.1395, C12 0.1504, C13 0.1393
C12: C11 0.1504, H27 0.1090, H28 0.1089, H29 0.1091
C13: C11 0.1393, C14 0.1394, H30 0.1083
C14: C8 0.1391, C13 0.1394, H31 0.1080

Double bond: C3=C4
Aromatic bonds: C8:C9, C8:C14, C9:C10, C10:C11, C11:C13, C13:C14

SMILES: CO/C=C\N(C)Cc1ccc(C)cc1